Relaxed molecules: calculated positions (Å); atoms in the order of the SMILES, hydrogens last

C=C[C@@H](Br)S/C=C/[S@](C)=O

19
C=C[C@@H](Br)S/C=C/[S@](C)=O
C 2.737 -0.530 1.476
C 2.363 0.747 1.422
C 1.077 1.219 1.989
Br 1.386 2.643 3.281
S -0.030 1.937 0.742
C -0.309 0.502 -0.205
C -0.922 0.487 -1.388
S -1.104 -1.086 -2.191
C -2.902 -1.118 -2.159
O -0.642 -2.113 -1.229
H 3.662 -0.861 1.027
H 2.124 -1.277 1.963
H 2.968 1.496 0.926
H 0.557 0.433 2.530
H 0.017 -0.448 0.211
H -1.261 1.362 -1.929
H -3.223 -1.084 -1.120
H -3.213 -2.046 -2.632
H -3.286 -0.266 -2.718

Bonds of each atom but hydrogen, with their lengths:
C1: C2 1.332, H11 1.080, H12 1.082
C2: C1 1.332, C3 1.483, H13 1.083
C3: C2 1.483, Br4 1.947, S5 1.815, H14 1.087
Br4: C3 1.947
S5: C3 1.815, C6 1.742
C6: S5 1.742, C7 1.332, H15 1.087
C7: C6 1.332, S8 1.775, H16 1.083
S8: C7 1.775, C9 1.799, O10 1.481
C9: S8 1.799, H17 1.088, H18 1.087, H19 1.089
O10: S8 1.481

Double bonds: C1=C2, C6=C7, S8=O10

C3 [C@@H]: H14, Br4, S5 clockwise seen from C2
C6=C7 E: S5 and S8 on opposite sides

CC#CC[C@@H](CO)CCO

24
CC#CC[C@@H](CO)CCO
C -4.075 1.434 -0.247
C -2.630 1.247 -0.370
C -1.439 1.100 -0.488
C 0.007 0.900 -0.584
C 0.581 0.180 0.645
C -0.050 -1.192 0.817
O 0.110 -1.953 -0.386
C 2.115 0.202 0.658
C 2.855 -0.467 -0.494
O 2.855 -1.878 -0.428
H -4.479 0.810 0.548
H -4.578 1.169 -1.175
H -4.312 2.470 -0.017
H 0.229 0.325 -1.484
H 0.501 1.868 -0.690
H 0.261 0.744 1.526
H -1.114 -1.068 1.024
H 0.420 -1.712 1.655
H -0.455 -2.725 -0.336
H 2.422 1.252 0.682
H 2.469 -0.251 1.587
H 3.902 -0.168 -0.449
H 2.463 -0.122 -1.456
H 1.938 -2.160 -0.540

Bonds of each atom but hydrogen, with their lengths:
C1: C2 1.462, H11 1.088, H12 1.088, H13 1.087
C2: C1 1.462, C3 1.206
C3: C2 1.206, C4 1.463
C4: C3 1.463, C5 1.536, H14 1.091, H15 1.092
C5: C4 1.536, C6 1.520, C8 1.534, H16 1.094
C6: C5 1.520, O7 1.432, H17 1.091, H18 1.092
O7: C6 1.432, H19 0.958
C8: C5 1.534, C9 1.524, H20 1.094, H21 1.093
C9: C8 1.524, O10 1.413, H22 1.090, H23 1.095
O10: C9 1.413, H24 0.966

Triple bond: C2#C3

C5 [C@@H]: H16, C6, C8 clockwise seen from C4